Calculated acidities (isolated molecules, 298.15 K, machine-learned potential, ±0.7 kcal/mol)

**O=S(=O)(Nc1ccsc1)c1ccc(CCO)cc1**

ion formed: atom | deprotonation enthalpy (kcal/mol)
- O=S(=O)([N-]c1ccsc1)c1ccc(CCO)cc1: N | 330.9
- O=S(=O)(Nc1ccsc1)c1ccc(CC[O-])cc1: O | 356.5

**O=S(=O)(Nc1cn(CC2CCCC2)nn1)C1CCOC1**

- O=S(=O)([N-]c1cn(CC2CCCC2)nn1)C1CCOC1: N | 330.8
- O=S(=O)(Nc1cn(CC2CCCC2)nn1)[C-]1CCOC1: C | 359.8

**O=S(=O)(Nc1cnccn1)c1cccc(Sc2cnnc(Br)c2)c1**

- O=S(=O)([N-]c1cnccn1)c1cccc(Sc2cnnc(Br)c2)c1: N | 322.3